Proton affinities (calculated, gas phase, 298.15 K, ±1.9 kJ/mol)

CP(C)(=O)CCC(=O)O:

ion formed	atom	proton affinity (kJ/mol)
CP(C)(=[OH+])CCC(=O)O	O	950

CP(C)(=O)CCCO:

ion formed	atom	proton affinity (kJ/mol)
CP(C)(=[OH+])CCCO	O	959

CP(C)(=O)CCCl:

ion formed	atom	proton affinity (kJ/mol)
CP(C)(=[OH+])CCCl	O	925